Enthalpies of homolysis (calculated, isolated molecules, 298.15 K, machine-learned potential, ±0.5 kcal/mol)

CSc1ccc(O)nn1

bond	radicals formed	enthalpy of homolysis (kcal/mol)
C-S	[CH3] + Oc1ccc([S])nn1	73.2
C-S	C[S] + Oc1cc[c]nn1	85.9
C-O	CSc1cc[c]nn1 + [OH]	115.1
C-H	[CH2]Sc1ccc(O)nn1 + [H]	95.1
C-H	CSc1[c]cc(O)nn1 + [H]	112.2
C-H	CSc1c[c]c(O)nn1 + [H]	113.2
O-H	CSc1ccc([O])nn1 + [H]	94.3

[N-]=[N+]=CCF

bond	radicals formed	enthalpy of homolysis (kcal/mol)
C-C	[CH]=[N+]=[N-] + [CH2]F	89.2
C-F	[CH2]C=[N+]=[N-] + [F]	95.6
C-H	[N-]=[N+]=[C]CF + [H]	97.8
C-H	[N-]=[N+]=C[CH]F + [H]	78.2

N#CCCc1ccncc1

bond	radicals formed	enthalpy of homolysis (kcal/mol)
C-C	[C]#N + [CH2]Cc1ccncc1	120.7
C-C	[CH2]C#N + [CH2]c1ccncc1	71.4
C-C	[CH2]CC#N + [c]1ccncc1	103.1
C-H	N#C[CH]Cc1ccncc1 + [H]	93.5
C-H	N#CC[CH]c1ccncc1 + [H]	90.1
C-H	N#CCCc1[c]cncc1 + [H]	113.0
C-H	N#CCCc1c[c]ncc1 + [H]	107.4

C#Cn1nc(C(=O)OC)c(CCNc2nc(Cl)no2)c1N

bond	radicals formed	enthalpy of homolysis (kcal/mol)
C-N	[C]#C + COC(=O)C1=N[N]C(N)=C1CCNc1nc(Cl)no1	104.9
C-C	C#Cn1n[c]c(CCNc2nc(Cl)no2)c1N + CO[C]=O	112.8
C-O	C#Cn1nc([C]=O)c(CCNc2nc(Cl)no2)c1N + C[O]	101.7
C-O	C#Cn1nc(C([O])=O)c(CCNc2nc(Cl)no2)c1N + [CH3]	89.8
C-C	C#Cn1nc(C(=O)OC)[c]c1N + [CH2]CNc1nc(Cl)no1	119.6
C-C	C#Cn1nc(C(=O)OC)c([CH2])c1N + [CH2]Nc1nc(Cl)no1	78.8
C-N	C#Cn1nc(C(=O)OC)c(C[CH2])c1N + [NH]c1nc(Cl)no1	88.6
C-N	C#Cn1nc(C(=O)OC)c(CC[NH])c1N + Clc1n[c]on1	118.1
C-Cl	C#Cn1nc(C(=O)OC)c(CCNc2n[c]no2)c1N + [Cl]	99.5
C-N	C#Cn1[c]c(CCNc2nc(Cl)no2)c(C(=O)OC)n1 + [NH2]	114.8
C-H	[C]#Cn1nc(C(=O)OC)c(CCNc2nc(Cl)no2)c1N + [H]	125.0
C-H	C#Cn1nc(C(=O)O[CH2])c(CCNc2nc(Cl)no2)c1N + [H]	99.6
C-H	C#Cn1nc(C(=O)OC)c([CH]CNc2nc(Cl)no2)c1N + [H]	93.7
C-H	C#Cn1nc(C(=O)OC)c(C[CH]Nc2nc(Cl)no2)c1N + [H]	95.7
N-H	C#Cn1nc(C(=O)OC)c(CC[N]c2nc(Cl)no2)c1N + [H]	99.1
N-H	C#Cn1nc(C(=O)OC)c(CCNc2nc(Cl)no2)c1[NH] + [H]	86.2

O=[N+]([O-])C1C=CC([N+](=O)[O-])C=C1

bond	radicals formed	enthalpy of homolysis (kcal/mol)
C-H	O=[N+]([O-])[C]1C=CC([N+](=O)[O-])C=C1 + [H]	72.9
C-H	O=[N+]([O-])C1[C]=CC([N+](=O)[O-])C=C1 + [H]	111.6
C-N	O=[N+][O-] + O=[N+]([O-])C1C=C[CH]C=C1	33.5

CC(C)c1cocc1C#N

bond	radicals formed	enthalpy of homolysis (kcal/mol)
C-C	[CH3] + C[CH]c1cocc1C#N	78.1
C-C	C[CH]C + N#Cc1[c]coc1	111.2
C-C	CC(C)c1[c]coc1 + [C]#N	141.2
C-H	[CH2]C(C)c1cocc1C#N + [H]	102.5
C-H	C[C](C)c1cocc1C#N + [H]	97.2
C-H	CC(C)c1[c]occ1C#N + [H]	120.9
C-H	CC(C)c1co[c]c1C#N + [H]	120.7